# Bond dissociation enthalpies (computed, isolated molecules, 298.15 K, machine-learned potential, ±2 kJ/mol)

## CC(CO)[N+](=O)[O-]

bond: radicals formed; bond dissociation enthalpy (kJ/mol)
- C-C: [CH3] (methyl radical) + O=[N+]([O-])[CH]CO; 377.0
- C-C: C[CH][N+](=O)[O-] + [CH2]O; 354.0
- C-O: [CH2]C(C)[N+](=O)[O-] + [OH] (hydroxyl radical); 403.1
- C-H: [CH2]C(CO)[N+](=O)[O-] + [H] (hydrogen atom); 430.4
- C-H: C[C](CO)[N+](=O)[O-] + [H] (hydrogen atom); 398.2
- C-H: CC([CH]O)[N+](=O)[O-] + [H] (hydrogen atom); 397.1
- O-H: CC(C[O])[N+](=O)[O-] + [H] (hydrogen atom); 450.5
- C-N: C[CH]CO + O=[N+][O-]; 266.2

## CC(CO)[Si](C)(C)C

- C-C: [CH3] (methyl radical) + C[Si](C)(C)[CH]CO; 357.5
- C-C: C[CH][Si](C)(C)C + [CH2]O; 342.7
- C-O: [CH2]C(C)[Si](C)(C)C + [OH] (hydroxyl radical); 383.8
- C-Si: C[CH]CO + C[Si](C)C; 363.8
- C-Si: CC(CO)[Si](C)C + [CH3] (methyl radical); 388.9
- C-H: [CH2]C(CO)[Si](C)(C)C + [H] (hydrogen atom); 409.3
- C-H: C[C](CO)[Si](C)(C)C + [H] (hydrogen atom); 394.6
- C-H: CC([CH]O)[Si](C)(C)C + [H] (hydrogen atom); 392.5
- O-H: CC(C[O])[Si](C)(C)C + [H] (hydrogen atom); 440.8
- C-H: [CH2][Si](C)(C)C(C)CO + [H] (hydrogen atom); 424.0

## CC(CO)c1ccc(C#N)cc1

- C-C: [CH3] (methyl radical) + N#Cc1ccc([CH]CO)cc1; 328.8
- C-C: C[CH]c1ccc(C#N)cc1 + [CH2]O; 306.3
- C-O: [CH2]C(C)c1ccc(C#N)cc1 + [OH] (hydroxyl radical); 397.0
- C-C: C[CH]CO + N#Cc1cc[c]cc1; 430.2
- C-C: CC(CO)c1cc[c]cc1 + [C]#N; 560.3
- C-H: [CH2]C(CO)c1ccc(C#N)cc1 + [H] (hydrogen atom); 424.7
- C-H: C[C](CO)c1ccc(C#N)cc1 + [H] (hydrogen atom); 367.9
- C-H: CC([CH]O)c1ccc(C#N)cc1 + [H] (hydrogen atom); 397.6
- O-H: CC(C[O])c1ccc(C#N)cc1 + [H] (hydrogen atom); 442.2
- C-H: CC(CO)c1[c]cc(C#N)cc1 + [H] (hydrogen atom); 471.3
- C-H: CC(CO)c1c[c]c(C#N)cc1 + [H] (hydrogen atom); 478.4

## CC(CO)c1ccc(C(F)(F)F)cc1

- C-C: [CH3] (methyl radical) + OC[CH]c1ccc(C(F)(F)F)cc1; 330.2
- C-C: C[CH]c1ccc(C(F)(F)F)cc1 + [CH2]O; 309.9
- C-O: [CH2]C(C)c1ccc(C(F)(F)F)cc1 + [OH] (hydroxyl radical); 397.6
- C-C: C[CH]CO + FC(F)(F)c1cc[c]cc1; 430.0
- C-C: CC(CO)c1cc[c]cc1 + F[C](F)F; 463.5
- C-F: CC(CO)c1ccc([C](F)F)cc1 + [F] (fluorine atom); 499.6
- C-H: [CH2]C(CO)c1ccc(C(F)(F)F)cc1 + [H] (hydrogen atom); 424.6
- C-H: C[C](CO)c1ccc(C(F)(F)F)cc1 + [H] (hydrogen atom); 371.1
- C-H: CC([CH]O)c1ccc(C(F)(F)F)cc1 + [H] (hydrogen atom); 397.5
- O-H: CC(C[O])c1ccc(C(F)(F)F)cc1 + [H] (hydrogen atom); 441.9
- C-H: CC(CO)c1[c]cc(C(F)(F)F)cc1 + [H] (hydrogen atom); 471.1
- C-H: CC(CO)c1c[c]c(C(F)(F)F)cc1 + [H] (hydrogen atom); 477.3

## CC(CO)c1ccc(Cl)cc1

- C-C: [CH3] (methyl radical) + OC[CH]c1ccc(Cl)cc1; 329.0
- C-C: C[CH]c1ccc(Cl)cc1 + [CH2]O; 310.3
- C-O: [CH2]C(C)c1ccc(Cl)cc1 + [OH] (hydroxyl radical); 398.5
- C-C: C[CH]CO + Clc1cc[c]cc1; 430.9
- C-Cl: CC(CO)c1cc[c]cc1 + [Cl] (chlorine atom); 406.2
- C-H: [CH2]C(CO)c1ccc(Cl)cc1 + [H] (hydrogen atom); 424.4
- C-H: C[C](CO)c1ccc(Cl)cc1 + [H] (hydrogen atom); 371.3
- C-H: CC([CH]O)c1ccc(Cl)cc1 + [H] (hydrogen atom); 397.2
- O-H: CC(C[O])c1ccc(Cl)cc1 + [H] (hydrogen atom); 442.0
- C-H: CC(CO)c1[c]cc(Cl)cc1 + [H] (hydrogen atom); 472.9
- C-H: CC(CO)c1c[c]c(Cl)cc1 + [H] (hydrogen atom); 478.2

## CC(CO)c1ccc(F)cc1

- C-C: [CH3] (methyl radical) + OC[CH]c1ccc(F)cc1; 332.8
- C-C: C[CH]c1ccc(F)cc1 + [CH2]O; 312.1
- C-O: [CH2]C(C)c1ccc(F)cc1 + [OH] (hydroxyl radical); 398.8
- C-C: C[CH]CO + Fc1cc[c]cc1; 431.2
- C-F: CC(CO)c1cc[c]cc1 + [F] (fluorine atom); 529.5
- C-H: [CH2]C(CO)c1ccc(F)cc1 + [H] (hydrogen atom); 424.3
- C-H: C[C](CO)c1ccc(F)cc1 + [H] (hydrogen atom); 372.8
- C-H: CC([CH]O)c1ccc(F)cc1 + [H] (hydrogen atom); 397.1
- O-H: CC(C[O])c1ccc(F)cc1 + [H] (hydrogen atom); 442.2
- C-H: CC(CO)c1[c]cc(F)cc1 + [H] (hydrogen atom); 469.9
- C-H: CC(CO)c1c[c]c(F)cc1 + [H] (hydrogen atom); 481.8